Computed bond strengths (gas phase, 298.15 K, some bonds left out, ±0.5 kcal/mol)

**CCC1CNCC(CO)C1**

bond: radicals formed; bond dissociation enthalpy (kcal/mol)
O-H: CCC1CNCC(C[O])C1 + [H] (hydrogen atom); 104.7
C-H: [CH2]CC1CNCC(CO)C1 + [H] (hydrogen atom); 100.8
C-H: CCC1[CH]C(CO)CNC1 + [H] (hydrogen atom); 99.3
C-H: CC[C]1CNCC(CO)C1 + [H] (hydrogen atom); 98.8
C-H: CCC1CNC[C](CO)C1 + [H] (hydrogen atom); 98.7
C-H: C[CH]C1CNCC(CO)C1 + [H] (hydrogen atom); 98.6
N-H: CCC1C[N]CC(CO)C1 + [H] (hydrogen atom); 95.2
C-O: [CH2]C1CNCC(CC)C1 + [OH] (hydroxyl radical); 94.4
C-H: CCC1[CH]NCC(CO)C1 + [H] (hydrogen atom); 93.0
C-H: CCC1CN[CH]C(CO)C1 + [H] (hydrogen atom); 91.9
C-H: CCC1CNCC([CH]O)C1 + [H] (hydrogen atom); 91.4
C-C: [CH3] (methyl radical) + [CH2]C1CNCC(CO)C1; 89.4
C-C: [CH2]C (ethyl radical) + OCC1C[CH]CNC1; 87.4
C-C: CCC1C[CH]CNC1 + [CH2]O; 87.0

**CCC1CNCC2(C(C)=O)CCC2(SC)C1**

C-H: [CH2]CC1CNCC2(C(C)=O)CCC2(SC)C1 + [H] (hydrogen atom); 101.1
C-H: CCC1CNCC2(C(C)=O)[CH]CC2(SC)C1 + [H] (hydrogen atom); 100.6
C-H: C[CH]C1CNCC2(C(C)=O)CCC2(SC)C1 + [H] (hydrogen atom); 98.8
C-H: CCC1CNCC2(C(C)=O)C[CH]C2(SC)C1 + [H] (hydrogen atom); 98.8
C-H: CCC1[CH]C2(SC)CCC2(C(C)=O)CNC1 + [H] (hydrogen atom); 96.7
C-H: [CH2]C(=O)C12CCC1(SC)CC(CC)CNC2 + [H] (hydrogen atom); 96.5
C-H: CC[C]1CNCC2(C(C)=O)CCC2(SC)C1 + [H] (hydrogen atom); 95.6
N-H: CCC1C[N]CC2(C(C)=O)CCC2(SC)C1 + [H] (hydrogen atom); 94.9
C-H: [CH2]SC12CCC1(C(C)=O)CNCC(CC)C2 + [H] (hydrogen atom); 93.0
C-H: CCC1[CH]NCC2(C(C)=O)CCC2(SC)C1 + [H] (hydrogen atom); 92.7
C-H: CCC1CN[CH]C2(C(C)=O)CCC2(SC)C1 + [H] (hydrogen atom); 92.5
C-C: [CH3] (methyl radical) + [CH2]C1CNCC2(C(C)=O)CCC2(SC)C1; 90.0
C-C: [CH2]C (ethyl radical) + CSC12C[CH]CNCC1(C(C)=O)CC2; 85.8
C-C: CCC1CNCC2([C]=O)CCC2(SC)C1 + [CH3] (methyl radical); 84.9
C-C: CCC1CNC[C]2CCC2(SC)C1 + C[C]=O (acetyl radical); 80.5
C-S: CCC1CNCC2(C(C)=O)CCC2([S])C1 + [CH3] (methyl radical); 72.3
C-S: CCC1CNCC2(C(C)=O)CC[C]2C1 + C[S]; 70.1

**CCC1CNCN(C)C1**

C-H: [CH2]CC1CNCN(C)C1 + [H] (hydrogen atom); 100.9
C-H: CC[C]1CNCN(C)C1 + [H] (hydrogen atom); 99.1
C-H: C[CH]C1CNCN(C)C1 + [H] (hydrogen atom); 98.4
N-H: CCC1C[N]CN(C)C1 + [H] (hydrogen atom); 97.7
C-H: [CH2]N1CNCC(CC)C1 + [H] (hydrogen atom); 92.8
C-H: CCC1[CH]N(C)CNC1 + [H] (hydrogen atom); 92.1
C-H: CCC1CN[CH]N(C)C1 + [H] (hydrogen atom); 91.0
C-C: [CH2]C (ethyl radical) + CN1C[CH]CNC1; 89.9
C-C: [CH3] (methyl radical) + [CH2]C1CNCN(C)C1; 89.0
C-N: CCC1C[N]CNC1 + [CH3] (methyl radical); 81.0

**CCC1COC1C(C)=O**

C-H: [CH2]CC1COC1C(C)=O + [H] (hydrogen atom); 101.5
C-H: CC[C]1COC1C(C)=O + [H] (hydrogen atom); 99.5
C-H: C[CH]C1COC1C(C)=O + [H] (hydrogen atom); 98.2
C-H: CCC1[CH]OC1C(C)=O + [H] (hydrogen atom); 96.1
C-H: [CH2]C(=O)C1OCC1CC + [H] (hydrogen atom); 95.5
C-C: [CH2]C (ethyl radical) + CC(=O)C1[CH]CO1; 91.7
C-C: [CH3] (methyl radical) + [CH2]C1COC1C(C)=O; 89.4
C-C: CCC1COC1[C]=O + [CH3] (methyl radical); 86.1
C-H: CCC1CO[C]1C(C)=O + [H] (hydrogen atom); 82.8
C-C: CCC1[CH]OC1 + C[C]=O (acetyl radical); 80.8